**Enthalpies of homolysis, computed (gas phase, 298.15 K, some bonds left out, ±0.6 kcal/mol)**

COC(=O)C1CCCC(C#N)(OC)C1:

bond	radicals formed	enthalpy of homolysis (kcal/mol)
C-O	methyl radical, [CH3] + COC1(C#N)CCCC(C([O])=O)C1	88.3
C-O	methoxy radical, C[O] + COC1(C#N)CCCC([C]=O)C1	100.7
C-C	CO[C]=O + COC1(C#N)C[CH]CCC1	92.8
C-C	CO[C]1CCCC(C(=O)OC)C1 + [C]#N	115.1
C-O	COC(=O)C1CCC[C](C#N)C1 + methoxy radical, C[O]	76.9
C-O	COC(=O)C1CCCC([O])(C#N)C1 + methyl radical, [CH3]	85.4
C-H	COC(=O)[C]1CCCC(C#N)(OC)C1 + hydrogen atom, [H]	92.0
C-H	COC(=O)C1[CH]CCC(C#N)(OC)C1 + hydrogen atom, [H]	100.1
C-H	COC(=O)C1C[CH]CC(C#N)(OC)C1 + hydrogen atom, [H]	99.6
C-H	COC(=O)C1CC[CH]C(C#N)(OC)C1 + hydrogen atom, [H]	101.5
C-H	[CH2]OC1(C#N)CCCC(C(=O)OC)C1 + hydrogen atom, [H]	97.3
C-H	COC(=O)C1[CH]C(C#N)(OC)CCC1 + hydrogen atom, [H]	100.8

CC(=O)OCNC(=O)C(N)Br:

bond	radicals formed	enthalpy of homolysis (kcal/mol)
C-C	methyl radical, [CH3] + NC(Br)C(=O)NCO[C]=O	95.6
C-O	acetyl radical, C[C]=O + NC(Br)C(=O)NC[O]	100.9
C-O	CC([O])=O + [CH2]NC(=O)C(N)Br	85.6
C-N	[CH2]OC(C)=O + [NH]C(=O)C(N)Br	99.7
C-N	CC(=O)OC[NH] + NC(Br)[C]=O	101.6
C-C	CC(=O)OCN[C]=O + N[CH]Br	84.8
C-N	CC(=O)OCNC(=O)[CH]Br + amino radical, [NH2]	84.7
C-Br	CC(=O)OCNC(=O)[CH]N + bromine atom, [Br]	58.3
C-H	[CH2]C(=O)OCNC(=O)C(N)Br + hydrogen atom, [H]	97.8
C-H	CC(=O)O[CH]NC(=O)C(N)Br + hydrogen atom, [H]	98.1
N-H	CC(=O)OC[N]C(=O)C(N)Br + hydrogen atom, [H]	110.7
C-H	CC(=O)OCNC(=O)[C](N)Br + hydrogen atom, [H]	85.5
N-H	CC(=O)OCNC(=O)C([NH])Br + hydrogen atom, [H]	104.5

CC(CCO)Cc1ccccc1:

bond	radicals formed	enthalpy of homolysis (kcal/mol)
C-C	methyl radical, [CH3] + OCC[CH]Cc1ccccc1	87.6
C-C	C[CH]Cc1ccccc1 + [CH2]CO	88.3
C-C	[CH2]C(C)Cc1ccccc1 + [CH2]O	86.1
C-O	[CH2]CC(C)Cc1ccccc1 + hydroxyl radical, [OH]	93.6
C-C	C[CH]CCO + benzyl radical, [CH2]c1ccccc1	75.8
C-C	[CH2]C(C)CCO + phenyl radical, [c]1ccccc1	102.9
C-H	[CH2]C(CCO)Cc1ccccc1 + hydrogen atom, [H]	101.7
C-H	C[C](CCO)Cc1ccccc1 + hydrogen atom, [H]	96.6
C-H	CC([CH]CO)Cc1ccccc1 + hydrogen atom, [H]	99.7
C-H	CC(C[CH]O)Cc1ccccc1 + hydrogen atom, [H]	94.2
O-H	CC(CC[O])Cc1ccccc1 + hydrogen atom, [H]	104.7
C-H	CC([CH]c1ccccc1)CCO + hydrogen atom, [H]	87.3
C-H	CC(CCO)Cc1[c]cccc1 + hydrogen atom, [H]	112.5
C-H	CC(CCO)Cc1c[c]ccc1 + hydrogen atom, [H]	112.4
C-H	CC(CCO)Cc1cc[c]cc1 + hydrogen atom, [H]	112.8

O=C(Cc1ccncc1)SCC(F)(F)F:

bond	radicals formed	enthalpy of homolysis (kcal/mol)
C-C	O=[C]SCC(F)(F)F + [CH2]c1ccncc1	71.4
C-C	[CH2]C(=O)SCC(F)(F)F + [c]1ccncc1	96.8
C-S	O=[C]Cc1ccncc1 + FC(F)(F)C[S]	76.0
C-S	O=C([S])Cc1ccncc1 + [CH2]C(F)(F)F	77.9
C-C	[CH2]SC(=O)Cc1ccncc1 + F[C](F)F	92.2
C-F	O=C(Cc1ccncc1)SC[C](F)F + fluorine atom, [F]	125.8
C-H	O=C([CH]c1ccncc1)SCC(F)(F)F + hydrogen atom, [H]	85.2
C-H	O=C(Cc1[c]cncc1)SCC(F)(F)F + hydrogen atom, [H]	113.4
C-H	O=C(Cc1c[c]ncc1)SCC(F)(F)F + hydrogen atom, [H]	107.4
C-H	O=C(Cc1ccncc1)S[CH]C(F)(F)F + hydrogen atom, [H]	97.0

NC(NC(=O)c1cc(C=O)cnn1)c1nnon1:

bond	radicals formed	enthalpy of homolysis (kcal/mol)
C-N	amino radical, [NH2] + O=Cc1cnnc(C(=O)N[CH]c2nnon2)c1	71.5
C-N	N[CH]c1nnon1 + [NH]C(=O)c1cc(C=O)cnn1	83.0
C-N	[NH]C(N)c1nnon1 + O=[C]c1cc(C=O)cnn1	105.6
C-C	NC(N[C]=O)c1nnon1 + O=Cc1c[c]nnc1	102.5
C-C	NC(NC(=O)c1c[c]cnn1)c1nnon1 + formyl radical, [CH]=O	94.9
C-C	N[CH]NC(=O)c1cc(C=O)cnn1 + [c]1nnon1	103.9
N-H	[NH]C(NC(=O)c1cc(C=O)cnn1)c1nnon1 + hydrogen atom, [H]	103.7
C-H	N[C](NC(=O)c1cc(C=O)cnn1)c1nnon1 + hydrogen atom, [H]	81.3
N-H	NC([N]C(=O)c1cc(C=O)cnn1)c1nnon1 + hydrogen atom, [H]	114.0
C-H	NC(NC(=O)c1[c]c(C=O)cnn1)c1nnon1 + hydrogen atom, [H]	114.9
C-H	NC(NC(=O)c1cc([C]=O)cnn1)c1nnon1 + hydrogen atom, [H]	91.9
C-H	NC(NC(=O)c1cc(C=O)[c]nn1)c1nnon1 + hydrogen atom, [H]	110.4

CC(C)C1CCCC(C#N)O1:

bond	radicals formed	enthalpy of homolysis (kcal/mol)
C-C	methyl radical, [CH3] + C[CH]C1CCCC(C#N)O1	88.5
C-C	isopropyl radical, C[CH]C + N#CC1CCC[CH]O1	87.8
C-C	CC(C)C1CCC[CH]O1 + [C]#N	115.1
C-H	[CH2]C(C)C1CCCC(C#N)O1 + hydrogen atom, [H]	101.5
C-H	C[C](C)C1CCCC(C#N)O1 + hydrogen atom, [H]	97.5
C-H	CC(C)[C]1CCCC(C#N)O1 + hydrogen atom, [H]	96.0
C-H	CC(C)C1[CH]CCC(C#N)O1 + hydrogen atom, [H]	100.1
C-H	CC(C)C1C[CH]CC(C#N)O1 + hydrogen atom, [H]	99.6
C-H	CC(C)C1CC[CH]C(C#N)O1 + hydrogen atom, [H]	100.9
C-H	CC(C)C1CCC[C](C#N)O1 + hydrogen atom, [H]	88.0

CBCc1ccccc1:

bond	radicals formed	enthalpy of homolysis (kcal/mol)
C-B	methyl radical, [CH3] + [BH]Cc1ccccc1	104.8
C-B	[BH]C + benzyl radical, [CH2]c1ccccc1	90.8
C-C	[CH2]BC + phenyl radical, [c]1ccccc1	95.3
C-H	[CH2]BCc1ccccc1 + hydrogen atom, [H]	94.7
B-H	C[B]Cc1ccccc1 + hydrogen atom, [H]	103.5
C-H	CB[CH]c1ccccc1 + hydrogen atom, [H]	81.4
C-H	CBCc1c[c]ccc1 + hydrogen atom, [H]	112.5
C-H	CBCc1cc[c]cc1 + hydrogen atom, [H]	112.9

OCc1cccnc1Cc1ccccc1:

bond	radicals formed	enthalpy of homolysis (kcal/mol)
C-O	hydroxyl radical, [OH] + [CH2]c1cccnc1Cc1ccccc1	82.7
C-C	[CH2]O + [c]1cccnc1Cc1ccccc1	100.6
C-C	OCc1[c]nccc1 + benzyl radical, [CH2]c1ccccc1	88.2
C-C	[CH2]c1ncccc1CO + phenyl radical, [c]1ccccc1	93.6
O-H	[O]Cc1cccnc1Cc1ccccc1 + hydrogen atom, [H]	105.7
C-H	O[CH]c1cccnc1Cc1ccccc1 + hydrogen atom, [H]	83.9
C-H	OCc1[c]ccnc1Cc1ccccc1 + hydrogen atom, [H]	112.3
C-H	OCc1c[c]cnc1Cc1ccccc1 + hydrogen atom, [H]	113.3
C-H	OCc1cc[c]nc1Cc1ccccc1 + hydrogen atom, [H]	107.3
C-H	OCc1cccnc1[CH]c1ccccc1 + hydrogen atom, [H]	83.9
C-H	OCc1cccnc1Cc1[c]cccc1 + hydrogen atom, [H]	112.7
C-H	OCc1cccnc1Cc1c[c]ccc1 + hydrogen atom, [H]	112.7
C-H	OCc1cccnc1Cc1cc[c]cc1 + hydrogen atom, [H]	113.1